Heats of reaction, calculated (gas phase, 298.15 K, machine-learned potential, ±3 kJ/mol):

reaction	reaction enthalpy (kJ/mol)
CC(=O)Oc1ccc(S(C)(=O)=O)c(C)c1 + ClCl -> CC(=O)Oc1cc(C)c(S(C)(=O)=O)cc1Cl + Cl	-115
CC(=O)Oc1ccc(S(C)(=O)=O)cc1C=O + [H][H] -> CC(=O)Oc1ccc(S(C)(=O)=O)cc1CO	-74
CC(=O)Oc1ccc(S)cc1C(C)(C)C + O -> CC(=O)O + CC(C)(C)c1cc(S)ccc1O	-8
CC(=O)c1cc(C(N)=O)ccc1S(C)(=O)=O + ClCl -> CC(=O)c1cc(C(N)=O)ccc1S(=O)(=O)CCl + Cl	-98
CC(=O)c1cc(O)ccc1C(N)=O + C -> CC + NC(=O)c1ccc(O)cc1C=O	30
CC(=O)c1ccc(C(N)=O)cc1C#N + O -> CC(=O)c1ccc(C(=O)O)cc1C#N + N	1
CC(=O)c1ccc(CN)c(C#N)c1 + ClCl -> CC(=O)c1ccc(C(N)Cl)c(C#N)c1 + Cl	-133
CC(=O)c1ccc(CO)c(C(C)(C)C)c1 + [H][H] -> CC(O)c1ccc(CO)c(C(C)(C)C)c1	-51
CC(=O)c1ccc(N)cc1C(C)C + C -> CC=O + Cc1ccc(N)cc1C(C)C	42
CC(=O)c1ccc(N)cc1Cl + NO -> CC(=NO)c1ccc(N)cc1Cl + O	-47
CC(=O)c1ccc([N+](=O)[O-])c(C(F)(F)F)c1 + ClCl -> CC(=O)c1cc(C(F)(F)F)c([N+](=O)[O-])cc1Cl + Cl	-98
CC(C)(C)c1cc(C=O)ccc1S + ClCl -> CC(C)(CCl)c1cc(C=O)ccc1S + Cl	-119